## Calculated reaction energies (isolated molecules, 298.15 K, ±0.5 kcal/mol)

reaction	reaction enthalpy (kcal/mol)
CC=C(O)CN + hydrogen bromide (Br) -> CC(Br)C(O)CN	-13.1
CC=C(O)CN + chlorine (ClCl) -> NCC(O)=CCCl + hydrogen chloride (Cl)	-28.7
CCC(O)=CBr + chlorine (ClCl) -> OC(=CBr)CCCl + hydrogen chloride (Cl)	-28.1
CCC(O)=CBr + water (O) -> CCC(O)C(O)Br	-9.1
CCC=C(C)O + water (O) -> CCC(O)C(C)O	-7.3
CCC=C(C)O + hydrogen bromide (Br) -> CCCC(C)(O)Br	-16.8
CCC=C(O)CN + 1,3-butadiene (C=CC=C) -> CCC1CC=CCC1(O)CN	-35.5
CCC=C(O)CN + hydrogen chloride (Cl) -> CCCC(O)(Cl)CN	-18.0